Conformers (calculated, gas phase, atoms numbered as in the SMILES, hydrogens last, ±0.1 kcal/mol)

C[Si](C)(C)c1cc(CS(N)(=O)=O)cc(Nc2nnon2)c1/C=N\O

conformer: shape | relative energy (kcal/mol)
1: C1-Si2-C5-C6 -6°; C6-C7-C8-S9 -83°; C7-C8-S9-N10 -62°; C8-S9-N10-H37 110°; C13-C14-N15-C16 -19°; hydrogen bond N15-H···O24 1.89 Å | 0.00
2: C1-Si2-C5-C6 7°; C6-C7-C8-S9 -78°; C7-C8-S9-N10 -61°; C8-S9-N10-H37 112°; C13-C14-N15-C16 13°; hydrogen bond N15-H···O24 1.89 Å | 0.10
3: C1-Si2-C5-C6 3°; C6-C7-C8-S9 -83°; C7-C8-S9-N10 -179°; C8-S9-N10-H37 -120°; C13-C14-N15-C16 13°; hydrogen bond N15-H···O24 1.89 Å | 0.82
4: C1-Si2-C5-C6 -125°; C6-C7-C8-S9 84°; C7-C8-S9-N10 180°; C8-S9-N10-H37 -116°; C13-C14-N15-C16 -19°; hydrogen bond N15-H···O24 1.90 Å | 2.28

OCCCO[SiH2]c1cccs1

1: H12-O1-C2-C3 104°; O1-C2-C3-C4 -64°; C2-C3-C4-O5 -65°; C3-C4-O5-Si6 146°; C4-O5-Si6-C7 -59° | 0.00
2: H12-O1-C2-C3 36°; O1-C2-C3-C4 -74°; C2-C3-C4-O5 60°; C3-C4-O5-Si6 -147°; C4-O5-Si6-C7 58°; hydrogen bond O1-H···O5 2.01 Å | 0.36
3: H12-O1-C2-C3 -48°; O1-C2-C3-C4 75°; C2-C3-C4-O5 -57°; C3-C4-O5-Si6 -169°; C4-O5-Si6-C7 57°; hydrogen bond O1-H···O5 2.02 Å | 0.48
4: H12-O1-C2-C3 -44°; O1-C2-C3-C4 73°; C2-C3-C4-O5 -60°; C3-C4-O5-Si6 -176°; C4-O5-Si6-C7 -61°; hydrogen bond O1-H···O5 2.01 Å | 0.67
5: H12-O1-C2-C3 -49°; O1-C2-C3-C4 75°; C2-C3-C4-O5 -57°; C3-C4-O5-Si6 -167°; C4-O5-Si6-C7 -178°; hydrogen bond O1-H···O5 2.02 Å | 1.59

Cc1ncc(N(C)c2ccccc2)c(C#N)n1

1: C4-C5-N6-C7 112°; C5-N6-C8-C9 -40° | 0.00
2: C4-C5-N6-C7 112°; C5-N6-C8-C9 -41° | 0.06
3: C4-C5-N6-C7 -10°; C5-N6-C8-C9 -37° | 0.74
4: C4-C5-N6-C7 -148°; C5-N6-C8-C9 39° | 1.34

CSc1cc([Si](C)(C)C)c(C)cc1OC(F)(F)F

1: C1-S2-C3-C4 -116°; C4-C5-Si6-C7 -128°; C12-C13-O14-C15 -77°; C13-O14-C15-F16 -50° | 0.00
2: C1-S2-C3-C4 -118°; C4-C5-Si6-C7 -128°; C12-C13-O14-C15 -16°; C13-O14-C15-F16 -173° | 0.47
3: C1-S2-C3-C4 -66°; C4-C5-Si6-C7 11°; C12-C13-O14-C15 83°; C13-O14-C15-F16 172° | 0.74
4: C1-S2-C3-C4 68°; C4-C5-Si6-C7 -109°; C12-C13-O14-C15 -82°; C13-O14-C15-F16 -173° | 0.75

C=CCC[C@H](Cc1ccccc1)C[N+](=O)[O-]

1: C1-C2-C3-C4 -123°; C2-C3-C4-C5 56°; C3-C4-C5-C6 -174°; C4-C5-C6-C7 172°; C5-C6-C7-C8 -73° | 0.00
2: C1-C2-C3-C4 -124°; C2-C3-C4-C5 56°; C3-C4-C5-C6 -175°; C4-C5-C6-C7 65°; C5-C6-C7-C8 -105° | 1.04
3: C1-C2-C3-C4 12°; C2-C3-C4-C5 67°; C3-C4-C5-C6 -174°; C4-C5-C6-C7 171°; C5-C6-C7-C8 103° | 1.34
4: C1-C2-C3-C4 -119°; C2-C3-C4-C5 -174°; C3-C4-C5-C6 -65°; C4-C5-C6-C7 175°; C5-C6-C7-C8 -73° | 1.50
5: C1-C2-C3-C4 -115°; C2-C3-C4-C5 -176°; C3-C4-C5-C6 66°; C4-C5-C6-C7 173°; C5-C6-C7-C8 -69° | 1.66

CN(C)c1cc2ccc(O)cc2o1

1: C1-N2-C4-C5 6°; C8-C9-O10-H23 0° | 0.00
2: C1-N2-C4-C5 -6°; C8-C9-O10-H23 -180° | 0.21